Calculated isomers of C14H15N2O2PS (isolated molecules, 298.15 K, ±4 kJ/mol):

isomer: enthalpy above the lowest of these (kJ/mol)
CP(C)c1cc2c(S(C)(=O)=O)[nH]nc2c2ccccc12: 0.0
CSc1ccc(COP(C)C)cc1C#Cc1ncno1: 219.2